## Geometry and vibrations, calculated (gas phase, Å, at the energy minimum)

### O=C[C@@H](Cl)CS, C3H5ClOS

11
O=C[C@@H](Cl)CS
H 0.20 1.97 -0.53
C -0.54 0.25 0.49
Cl -0.48 1.08 2.08
C -0.19 -1.20 0.80
O 0.77 -1.76 0.33
H 1.43 0.75 -0.19
H 0.69 -0.91 -1.98
H -1.57 0.31 0.15
C 0.40 0.90 -0.49
H -0.86 -1.69 1.52
S 0.14 0.30 -2.18

Vibrational wavenumbers, cm⁻¹: 106, 124, 187, 267, 280, 310, 356, 605, 724, 761, 812, 887, 981, 1046, 1124, 1196, 1227, 1292, 1373, 1412, 1467, 1781, 2718, 2980, 3090, 3100, 3152
Zero-point energy: 47.7 kcal/mol
Entropy at 298.15 K (vibrations below 60 cm^-1 counted as 60): 354.9 J/(mol K)
Rotational constants (GHz): 3.560, 1.436, 1.090

### O=C[C@@H](Cl)Cc1ccc(Cl)cc1, C9H8Cl2O

20
O=C[C@@H](Cl)Cc1ccc(Cl)cc1
H -1.55 0.23 -1.67
C 2.74 0.58 0.46
H 2.18 2.60 0.05
H -1.05 -1.46 -1.59
H -1.65 -1.43 0.89
C -2.09 -0.79 0.13
H 3.07 -1.52 0.77
Cl 4.31 1.02 1.06
C -1.13 -0.54 -1.02
C 1.12 -1.11 -0.06
H 0.84 -2.15 -0.10
O -2.41 1.58 0.34
C 2.38 -0.76 0.43
Cl -3.57 -1.64 -0.42
C -2.62 0.48 0.78
C 1.87 1.56 0.02
H -3.23 0.32 1.68
C 0.23 -0.13 -0.51
H -0.07 1.97 -0.79
C 0.62 1.20 -0.46

Vibrational wavenumbers, cm⁻¹: 33, 54, 63, 115, 148, 205, 236, 276, 320, 348, 378, 416, 427, 519, 626, 644, 673, 714, 767, 820, 844, 858, 879, 954, 970, 987, 1014, 1037, 1110, 1120, 1129, 1198, 1199, 1222, 1232, 1312, 1335, 1338, 1382, 1415, 1440, 1485, 1532, 1621, 1647, 1783, 2973, 3070, 3087, 3127, 3171, 3199, 3213, 3216
Zero-point energy: 92.8 kcal/mol
Entropy at 298.15 K (vibrations below 60 cm^-1 counted as 60): 450.7 J/(mol K)
Rotational constants (GHz): 1.992, 0.289, 0.266